Conformers (computed, isolated molecules, atoms numbered as in the SMILES, hydrogens last, machine-learned potential, ±0.004 eV):

**C[Si](C)(C)/C(=C\CO)C1CC1**

conformer,shape,ΔE (eV)
1,C1-Si2-C5-C6 172°; C5-C6-C7-O8 -110°; C6-C7-O8-H24 50°; Si2-C5-C9-C10 -83°,0.000
2,C1-Si2-C5-C6 174°; C5-C6-C7-O8 133°; C6-C7-O8-H24 173°; Si2-C5-C9-C10 -81°,0.056
3,C1-Si2-C5-C6 180°; C5-C6-C7-O8 -108°; C6-C7-O8-H24 -53°; Si2-C5-C9-C10 84°,0.057
4,C1-Si2-C5-C6 54°; C5-C6-C7-O8 -115°; C6-C7-O8-H24 -166°; Si2-C5-C9-C10 -154°,0.065

**COC(O)(O)CF**

conformer,shape,ΔE (eV)
1,C1-O2-C3-O4 -65°; O2-C3-O4-H11 -73°; O2-C3-O5-H12 -35°; O2-C3-C6-F7 51°,0.000
2,C1-O2-C3-O4 64°; O2-C3-O4-H11 161°; O2-C3-O5-H12 95°; O2-C3-C6-F7 -166°,0.005
3,C1-O2-C3-O4 -58°; O2-C3-O4-H11 -67°; O2-C3-O5-H12 -5°; O2-C3-C6-F7 -72°,0.062
4,C1-O2-C3-O4 178°; O2-C3-O4-H11 169°; O2-C3-O5-H12 69°; O2-C3-C6-F7 -165°,0.079

**O/N=C/[C@H]1CC[C@H]2[C@H](S)[C@@H](B(O)O)[C@]2(CF)C1**

conformer,shape,ΔE (eV)
1,H18-O1-N2-C3 -179°; N2-C3-C4-C5 119°; C7-C8-S9-H27 -52°; C8-C10-B11-O12 -53°; C10-B11-O12-H29 3°,0.000
2,H18-O1-N2-C3 -179°; N2-C3-C4-C5 119°; C7-C8-S9-H27 89°; C8-C10-B11-O12 19°; C10-B11-O12-H29 178°,0.034
3,H18-O1-N2-C3 179°; N2-C3-C4-C5 -121°; C7-C8-S9-H27 -177°; C8-C10-B11-O12 -1°; C10-B11-O12-H29 8°,0.076
4,H18-O1-N2-C3 -178°; N2-C3-C4-C5 -151°; C7-C8-S9-H27 -52°; C8-C10-B11-O12 18°; C10-B11-O12-H29 178°; C3 on C4 axial; C8 on C7 equatorial; C10 on C14 equatorial; C15 on C14 axial,0.119
5,H18-O1-N2-C3 179°; N2-C3-C4-C5 -121°; C7-C8-S9-H27 87°; C8-C10-B11-O12 49°; C10-B11-O12-H29 2°,0.131

**O/N=C/[C@H]1CC[C@H]2[C@@H](S)[C@H](B(O)O)[C@]2(CF)C1**

conformer,shape,ΔE (eV)
1,H18-O1-N2-C3 -178°; N2-C3-C4-C5 179°; C7-C8-S9-H27 -179°; C8-C10-B11-O12 178°; C10-B11-O12-H29 -1°; C3 on C4 axial; C8 on C7 equatorial; C10 on C14 equatorial; C15 on C14 axial,0.000
2,H18-O1-N2-C3 180°; N2-C3-C4-C5 118°; C7-C8-S9-H27 179°; C8-C10-B11-O12 -17°; C10-B11-O12-H29 -178°,0.001
3,H18-O1-N2-C3 179°; N2-C3-C4-C5 119°; C7-C8-S9-H27 -76°; C8-C10-B11-O12 -14°; C10-B11-O12-H29 -177°,0.096
4,H18-O1-N2-C3 180°; N2-C3-C4-C5 119°; C7-C8-S9-H27 177°; C8-C10-B11-O12 166°; C10-B11-O12-H29 177°,0.106
5,H18-O1-N2-C3 180°; N2-C3-C4-C5 -2°; C7-C8-S9-H27 172°; C8-C10-B11-O12 163°; C10-B11-O12-H29 177°,0.149